Conformers of C=CCc1cc(N)n[nH]1 (computed, gas phase, atoms numbered as in the SMILES, hydrogens last, from a machine-learned potential, ±0.4 kJ/mol)

conformer	shape	ΔE (kJ/mol)
1	C1-C2-C3-C4 115°; C2-C3-C4-C5 141°; C5-C6-N7-H16 -44°	0.00
2	C1-C2-C3-C4 -4°; C2-C3-C4-C5 104°; C5-C6-N7-H16 -167°	2.25
3	C1-C2-C3-C4 -120°; C2-C3-C4-C5 36°; C5-C6-N7-H16 -166°	3.70